# Computed tautomeric equilibria (isolated molecules, 298.15 K, from a machine-learned potential, ±2 kJ/mol)

tautomer A: tautomer B, ΔH (A to B) (kJ/mol), ΔG (A to B) (kJ/mol)
- CC(=O)OC1CCC(C#N)C1: C=C(O)OC1CCC(C#N)C1, 112, 112
- CC(=O)OC1CCC(C(=O)O)C1: C=C(O)OC1CCC(C(=O)O)C1, 106, 110
- CC(=O)OC1CCC(C(=O)O)C1: C=C(O)OC1CCC(=C(O)O)C1, 217, 213
- CC(=O)OC1CCC(C(=O)O)C1: CC(=O)OC1CCC(=C(O)O)C1, 104, 99
- CC(=O)OC1CCC(C(C)(C)C)C1: C=C(O)OC1CCC(C(C)(C)C)C1, 111, 110
- CC(=O)OC1CCC(C(F)(F)F)C1: C=C(O)OC1CCC(C(F)(F)F)C1, 109, 112